Electron affinities of radicals, computed (isolated molecules, 298.15 K, ±0.5 kcal/mol):

radical: anion, electron affinity (kcal/mol)
- [O]C(=O)CCCC[N+](=O)[O-]: O=C([O-])CCCC[N+](=O)[O-], 87.7
- O=C(O)[CH]CCC[N+](=O)[O-]: O=C(O)[CH-]CCC[N+](=O)[O-], 51.9
- [O]C(=O)CCCF: O=C([O-])CCCF, 82.5
- O=C(O)[CH]CCF: O=C(O)[CH-]CCF, 45.9
- [O]S(=O)(=O)OCCCC(=O)O: O=C(O)CCCOS(=O)(=O)[O-], 112.4
- O=C[CH]CCBr: O=C[CH-]CCBr, 51.2
- O=C[CH]CCC(F)F: O=C[CH-]CCC(F)F, 49.4
- O=C[CH]CCC1CO1: O=C[CH-]CCC1CO1, 45.6
- O=C[CH]CCCCO: O=C[CH-]CCCCO, 53.3
- [O]CCCCCC=O: O=CCCCCC[O-], 49.3
- O=C[CH]CCCF: O=C[CH-]CCCF, 46.9